**Calculated enthalpies of isomers of C4H5ClS (gas phase, 298.15 K, ±1.2 kJ/mol)**

isomer: relative enthalpy (kJ/mol)
CSCC#CCl: 113.7
SC1=C[C@@H](Cl)C1: 34.3
CSC=C=CCl: 75.7
SCC#CCCl: 83.3
C#C[C@@H](Cl)CS: 78.7
S/C=C/C=C\Cl: 0.0
SC1=C[C@@H]1CCl: 130.7
SCC=C=CCl: 82.7